**Calculated electron affinities of radicals (gas phase, 298.15 K, ±0.5 kcal/mol)**

radical,anion,electron affinity (kcal/mol)
COCOC(=O)[CH]Cl,COCOC(=O)[CH-]Cl,49.8